Bond strengths of O=Cc1cc([N+](=O)[O-])cc(S)n1 (computed, gas phase, 298.15 K, ±2 kJ/mol)

bond,radicals formed,bond dissociation enthalpy (kJ/mol)
C-H,O=Cc1[c]c([N+](=O)[O-])cc(S)n1 + [H] (hydrogen atom),498
C-H,O=Cc1cc([N+](=O)[O-])[c]c(S)n1 + [H] (hydrogen atom),489
C-H,O=[C]c1cc([N+](=O)[O-])cc(S)n1 + [H] (hydrogen atom),392
C-C,[CH]=O (formyl radical) + O=[N+]([O-])c1c[c]nc(S)c1,392
S-H,O=Cc1cc([N+](=O)[O-])cc([S])n1 + [H] (hydrogen atom),367
C-S,O=Cc1cc([N+](=O)[O-])c[c]n1 + [SH] (sulfanyl radical),360
C-N,O=Cc1c[c]cc(S)n1 + O=[N+][O-],289